**Enthalpies of homolysis of C#CCc1ccn[nH]1 (calculated, gas phase, 298.15 K, ±1.9 kJ/mol)**

| bond | radicals formed | enthalpy of homolysis (kJ/mol) |
| --- | --- | --- |
| C-H | C#C[CH]c1ccn[nH]1 + [H] (hydrogen atom) | 331 |
| C-C | C#C[CH2] + [c]1ccn[nH]1 | 414 |
| N-H | C#CCC1=CC=N[N]1 + [H] (hydrogen atom) | 443 |
| C-C | [C]#C + [CH2]c1ccn[nH]1 | 469 |
| C-H | C#CCc1c[c]n[nH]1 + [H] (hydrogen atom) | 490 |
| C-H | C#CCc1[c]cn[nH]1 + [H] (hydrogen atom) | 504 |
| C-H | [C]#CCc1ccn[nH]1 + [H] (hydrogen atom) | 559 |